Conformers, computed (gas phase, atoms numbered as in the SMILES, hydrogens last, from a machine-learned potential, ±0.1 kcal/mol)

**C=C[C@H](OC)[S@@](C)=O**

{"conformer": "1", "shape": "C1-C2-C3-O4 -1°; C2-C3-O4-C5 152°; C2-C3-S6-C7 73°", "relative_energy_kcal_per_mol": 0.00}
{"conformer": "2", "shape": "C1-C2-C3-O4 -160°; C2-C3-O4-C5 153°; C2-C3-S6-C7 65°", "relative_energy_kcal_per_mol": 0.73}
{"conformer": "3", "shape": "C1-C2-C3-O4 7°; C2-C3-O4-C5 87°; C2-C3-S6-C7 -169°", "relative_energy_kcal_per_mol": 1.61}
{"conformer": "4", "shape": "C1-C2-C3-O4 -130°; C2-C3-O4-C5 164°; C2-C3-S6-C7 -71°", "relative_energy_kcal_per_mol": 2.27}
{"conformer": "5", "shape": "C1-C2-C3-O4 -16°; C2-C3-O4-C5 -68°; C2-C3-S6-C7 -169°", "relative_energy_kcal_per_mol": 3.23}

**C=C[C@H]([S@](C)=O)C(C)(C)C**

{"conformer": "1", "shape": "C1-C2-C3-S4 -120°; C2-C3-S4-C5 66°; C2-C3-C7-C8 -179°", "relative_energy_kcal_per_mol": 0.00}
{"conformer": "2", "shape": "C1-C2-C3-S4 51°; C2-C3-S4-C5 55°; C2-C3-C7-C8 62°", "relative_energy_kcal_per_mol": 2.33}
{"conformer": "3", "shape": "C1-C2-C3-S4 -98°; C2-C3-S4-C5 -75°; C2-C3-C7-C8 -74°", "relative_energy_kcal_per_mol": 5.41}
{"conformer": "4", "shape": "C1-C2-C3-S4 -85°; C2-C3-S4-C5 -68°; C2-C3-C7-C8 -68°", "relative_energy_kcal_per_mol": 5.48}